# Dissociation curves, computed (gas phase, molecules kept rigid in the shapes that they have in contact, zero with the same shapes far apart, machine-learned potential, ±0.004 eV)

## O=C(O)C#[N+][O-] and Cc1ccccc1, H···C

distance (Å): energy (eV)
1.99: -0.170
2.19: -0.263
2.39: -0.284
2.59: -0.271
2.79: -0.244
3.09: -0.197
3.39: -0.156
3.89: -0.103
4.39: -0.069
5.39: -0.032
6.39: -0.016
8.39: -0.005

## CN and CCCC, C···C

3.28: -0.037
3.48: -0.083
3.68: -0.093
3.88: -0.088
4.08: -0.076
4.38: -0.057
4.68: -0.042
5.18: -0.024
5.68: -0.014
6.68: -0.006
7.68: -0.003
9.68: -0.001